**Tautomeric equilibria (computed, gas phase, 298.15 K, ±1.3 kJ/mol)**

| tautomer A | tautomer B | ΔH (A to B) (kJ/mol) | ΔG (A to B) (kJ/mol) | B at equilibrium (%) |
| --- | --- | --- | --- | --- |
| OC1=CC(CCl)N1 | O=C1CC(CCl)N1 | -131 | -132 | >99 |
| OC1=NC(CCl)C1 | O=C1CC(CCl)N1 | -62 | -64 | >99 |
| OC1=CC(CF)N1 | O=C1CC(CF)N1 | -130 | -132 | >99 |
| OC1=NC(CF)C1 | O=C1CC(CF)N1 | -64 | -66 | >99 |
| OCC1CC(O)=N1 | O=C1CC(CO)N1 | -60 | -61 | >99 |
| OCC1C=C(O)N1 | O=C1CC(CO)N1 | -129 | -128 | >99 |
| OC1=NC(Cl)C1 | O=C1CC(Cl)N1 | -66 | -68 | >99 |
| OC1=CC(Cl)N1 | O=C1CC(Cl)N1 | -132 | -133 | >99 |
| OC1=CC(F)N1 | O=C1CC(F)N1 | -138 | -139 | >99 |
| OC1=NC(F)C1 | O=C1CC(F)N1 | -70 | -72 | >99 |
| OC1=CC(O)N1 | O=C1CC(O)N1 | -131 | -131 | >99 |
| OC1=NC(O)C1 | O=C1CC(O)N1 | -68 | -68 | >99 |